Tautomeric equilibria, calculated (isolated molecules, 298.15 K, ±0.4 kcal/mol)

| tautomer A | tautomer B | ΔH (A to B) (kcal/mol) | ΔG (A to B) (kcal/mol) | B at equilibrium (%) |
| --- | --- | --- | --- | --- |
| C#CCN=C(O)CC#N | C#CCNC(=O)CC#N | -15.1 | -15.8 | >99 |
| C#CCNC(O)=CC#N | C#CCNC(=O)CC#N | -14.8 | -15.3 | >99 |
| C#CCN=C(O)C=CO | C#CCNC(=O)CC=O | -11.8 | -13.1 | >99 |
| C#CCNC(O)=CC=O | C#CCNC(=O)CC=O | -3.2 | -4.2 | >99 |
| C#CCNC(=O)C=CO | C#CCNC(=O)CC=O | 2.6 | 1.6 | 6 |
| C#CCN=C(O)CC=O | C#CCNC(=O)CC=O | -13.8 | -14.4 | >99 |
| C#CCNC(O)=CCC | C#CCNC(=O)CCC | -25.3 | -25.5 | >99 |
| C#CCN=C(O)CCC | C#CCNC(=O)CCC | -13.4 | -13.9 | >99 |
| C#CCN=C(O)CCO | C#CCNC(=O)CCO | -14.6 | -15.0 | >99 |
| C#CCNC(O)=CCO | C#CCNC(=O)CCO | -23.0 | -23.6 | >99 |